## Enthalpies of isomers of C9H19NO2S (calculated, gas phase, 298.15 K, from a machine-learned potential, ±0.2 kcal/mol)

| isomer | ΔH relative to the lowest isomer listed (kcal/mol) |
| --- | --- |
| CN(C)[C@H]1CC[C@@H](S(C)(=O)=O)CC1 | 3.7 |
| CN(C)[C@H]1CC[C@H](S(C)(=O)=O)CC1 | 0.0 |